**Enthalpies of isomers (calculated, gas phase, 298.15 K)**

**C8H12O4 (±2 kJ/mol)**

{"isomer": "C=CCCOC(=O)OCC(C)=O", "delta_h_relative_to_the_lowest_isomer_listed_kj_per_mol": 0.0}
{"isomer": "CC(=O)COC(=O)OCC1CC1", "delta_h_relative_to_the_lowest_isomer_listed_kj_per_mol": 24.0}
{"isomer": "O=CCOC(=O)OCC1CCC1", "delta_h_relative_to_the_lowest_isomer_listed_kj_per_mol": 48.5}
{"isomer": "CC#CCOC(=O)OCCCO", "delta_h_relative_to_the_lowest_isomer_listed_kj_per_mol": 114.4}

**C12H16N4O4S (±1.3 kJ/mol)**

{"isomer": "CO[C@@H](/N=C/[C@@H]1C[C@H](C)CS1)OC(=O)c1nnc(C=O)[nH]1", "delta_h_relative_to_the_lowest_isomer_listed_kj_per_mol": 0.0}
{"isomer": "CO[C@@H](/N=C/[C@H]1C[C@H](C)CS1)OC(=O)c1nnc(C=O)[nH]1", "delta_h_relative_to_the_lowest_isomer_listed_kj_per_mol": 4.0}
{"isomer": "CO[C@@H](/N=C/[C@@H]1C[C@@H](C)CS1)OC(=O)c1nnc(C=O)[nH]1", "delta_h_relative_to_the_lowest_isomer_listed_kj_per_mol": 5.4}
{"isomer": "CO[C@@H](/N=C\\[C@@H]1C[C@@H](C)CS1)OC(=O)c1nnc(C=O)[nH]1", "delta_h_relative_to_the_lowest_isomer_listed_kj_per_mol": 8.3}

**C10H14N2S2 (±1 kJ/mol)**

{"isomer": "C=C(N)[C@@]12CS[C@@H](C#N)C[C@@H]1CCS2", "delta_h_relative_to_the_lowest_isomer_listed_kj_per_mol": 0.0}
{"isomer": "C=C(N)[C@@]12CS[C@H](C#N)C[C@@H]1CCS2", "delta_h_relative_to_the_lowest_isomer_listed_kj_per_mol": 4.2}
{"isomer": "C=C(N)[C@@]12CS[C@H](C#N)C[C@H]1CCS2", "delta_h_relative_to_the_lowest_isomer_listed_kj_per_mol": 9.3}
{"isomer": "C=C(N)[C@@]12CS[C@@H](C#N)C[C@H]1CCS2", "delta_h_relative_to_the_lowest_isomer_listed_kj_per_mol": 18.5}

**C16H17N (±3 kJ/mol)**

{"isomer": "CCc1cccc(/C=C/c2ccc(N)cc2)c1", "delta_h_relative_to_the_lowest_isomer_listed_kj_per_mol": 0.0}
{"isomer": "C=C(C)Cc1cccc(-c2ccc(N)cc2)c1", "delta_h_relative_to_the_lowest_isomer_listed_kj_per_mol": 4.9}
{"isomer": "C=CCc1cccc(Cc2ccc(N)cc2)c1", "delta_h_relative_to_the_lowest_isomer_listed_kj_per_mol": 30.6}
{"isomer": "NC/C=C/c1cccc(Cc2ccccc2)c1", "delta_h_relative_to_the_lowest_isomer_listed_kj_per_mol": 42.9}
{"isomer": "CN(C)/C=C/c1cccc(-c2ccccc2)c1", "delta_h_relative_to_the_lowest_isomer_listed_kj_per_mol": 55.9}
{"isomer": "c1cc(Cc2ccncc2)cc(C2CCC2)c1", "delta_h_relative_to_the_lowest_isomer_listed_kj_per_mol": 73.7}

**C13H13ClS (±1 kJ/mol)**

{"isomer": "CS[C@H]1C=C[C@H](c2ccc(Cl)cc2)C=C1", "delta_h_relative_to_the_lowest_isomer_listed_kj_per_mol": 0.0}
{"isomer": "CS[C@H]1C=C[C@@H](c2ccc(Cl)cc2)C=C1", "delta_h_relative_to_the_lowest_isomer_listed_kj_per_mol": 2.1}

**C6H5NO4 (±0.9 kJ/mol)**

{"isomer": "C#C/C=N/OC(=O)CC(=O)O", "delta_h_relative_to_the_lowest_isomer_listed_kj_per_mol": 0.0}
{"isomer": "C#C/C=N\\OC(=O)CC(=O)O", "delta_h_relative_to_the_lowest_isomer_listed_kj_per_mol": 1.0}

**C13H13ClO (±1 kJ/mol)**

{"isomer": "Clc1ccc([C@@H]2CCC=C2[C@@H]2CO2)cc1", "delta_h_relative_to_the_lowest_isomer_listed_kj_per_mol": 0.0}
{"isomer": "Clc1ccc([C@@H]2CCC=C2[C@H]2CO2)cc1", "delta_h_relative_to_the_lowest_isomer_listed_kj_per_mol": 3.1}

**C11H13NOS (±1 kJ/mol)**

{"isomer": "CSC/C=C/c1cccc(C(N)=O)c1", "delta_h_relative_to_the_lowest_isomer_listed_kj_per_mol": 0.0}
{"isomer": "CSC/C=C\\c1cccc(C(N)=O)c1", "delta_h_relative_to_the_lowest_isomer_listed_kj_per_mol": 3.7}